Distorted molecules, calculated positions (bohr) and forces (hartree/bohr, ±0.00018). Atoms in the order of the SMILES, hydrogens last

CO/C=C\C=N\c1ccc(F)cc1:

Energy above the relaxed shape: 0.1380 hartree

| atom | x (bohr) | y (bohr) | z (bohr) | Fx (hartree/bohr) | Fy (hartree/bohr) | Fz (hartree/bohr) |
| --- | --- | --- | --- | --- | --- | --- |
| C1 | 6.282 | -1.556 | 5.961 | 0.0510 | 0.0574 | 0.1167 |
| O2 | 4.471 | -1.260 | 4.227 | -0.0288 | 0.0042 | -0.0136 |
| C3 | 4.033 | -3.372 | 2.951 | -0.0155 | -0.0265 | -0.0441 |
| C4 | 2.335 | -3.607 | 1.087 | -0.0233 | 0.0442 | -0.0179 |
| C5 | 0.593 | -1.595 | -0.011 | 0.2551 | 0.0288 | 0.3202 |
| N6 | -0.740 | -1.881 | -1.610 | -0.2064 | -0.0287 | -0.2316 |
| C7 | -2.232 | 0.245 | -2.121 | -0.0881 | -0.0234 | -0.0563 |
| C8 | -1.244 | 2.577 | -2.522 | -0.0318 | 0.0461 | -0.0234 |
| C9 | -2.704 | 4.643 | -3.510 | -0.0150 | -0.0453 | 0.0346 |
| C10 | -5.300 | 4.193 | -3.833 | 0.0113 | 0.0608 | -0.0335 |
| F11 | -6.805 | 6.028 | -4.857 | 0.0114 | 0.0114 | 0.0067 |
| C12 | -6.498 | 1.997 | -3.697 | 0.0056 | -0.1398 | 0.0157 |
| C13 | -4.910 | -0.193 | -2.918 | 0.0479 | 0.1138 | 0.0107 |
| H14 | 6.552 | 0.537 | 7.123 | -0.0123 | -0.0587 | -0.0333 |
| H15 | 8.153 | -1.837 | 5.249 | 0.0106 | -0.0066 | -0.0148 |
| H16 | 6.065 | -2.988 | 7.623 | -0.0108 | 0.0192 | -0.0344 |
| H17 | 5.254 | -5.000 | 3.127 | 0.0061 | 0.0021 | 0.0158 |
| H18 | 2.086 | -5.179 | -0.050 | 0.0094 | -0.0427 | -0.0083 |
| H19 | 0.906 | 0.070 | 1.341 | -0.0170 | -0.0011 | -0.0255 |
| H20 | 0.668 | 2.962 | -2.334 | 0.0346 | 0.0012 | 0.0085 |
| H21 | -1.857 | 6.461 | -3.523 | 0.0005 | 0.0129 | -0.0092 |
| H22 | -8.434 | 1.352 | -4.435 | 0.0307 | 0.0287 | 0.0150 |
| H23 | -5.626 | -1.938 | -2.686 | -0.0253 | -0.0582 | 0.0021 |

NCC(=O)/C=C\[C@H](O)CO:

Energy above the relaxed shape: 0.3116 hartree

| atom | x (bohr) | y (bohr) | z (bohr) | Fx (hartree/bohr) | Fy (hartree/bohr) | Fz (hartree/bohr) |
| --- | --- | --- | --- | --- | --- | --- |
| N1 | -5.389 | -2.553 | 4.037 | -0.0633 | -0.2022 | -0.0663 |
| C2 | -5.175 | -1.882 | 1.560 | 0.1139 | 0.0192 | 0.0030 |
| C3 | -2.397 | -0.716 | 1.262 | 0.1111 | 0.0327 | -0.0185 |
| O4 | -0.387 | -0.746 | 2.747 | -0.1152 | -0.0151 | -0.0389 |
| C5 | -1.767 | 0.487 | -1.448 | -0.1626 | -0.0531 | 0.0717 |
| C6 | 0.301 | 1.109 | -2.377 | 0.1310 | 0.0330 | -0.1038 |
| C7 | 2.896 | 1.010 | -1.233 | -0.4298 | -0.1932 | 0.3016 |
| O8 | 2.790 | 2.454 | 0.908 | 0.0295 | 0.0774 | 0.0250 |
| C9 | 4.804 | 1.426 | -2.162 | 0.4741 | 0.0924 | -0.3624 |
| O10 | 7.359 | 1.854 | -1.335 | -0.0136 | -0.0276 | 0.0624 |
| H11 | -4.848 | -4.511 | 4.297 | -0.0095 | 0.0606 | 0.0096 |
| H12 | -4.954 | -1.366 | 5.140 | 0.0469 | 0.0966 | 0.1056 |
| H13 | -6.355 | -0.494 | 1.046 | -0.0470 | 0.0540 | -0.0230 |
| H14 | -5.002 | -3.159 | 0.026 | -0.0133 | -0.0308 | -0.0035 |
| H15 | -3.571 | 0.576 | -2.605 | 0.0260 | 0.0038 | 0.0106 |
| H16 | 0.462 | 1.743 | -4.401 | -0.0123 | -0.0038 | 0.0183 |
| H17 | 3.047 | -1.049 | -0.324 | -0.0108 | 0.0178 | -0.0155 |
| H18 | 1.792 | 1.660 | 2.089 | -0.0289 | -0.0233 | 0.0315 |
| H19 | 5.342 | 0.392 | -3.916 | -0.0200 | -0.0207 | 0.0097 |
| H20 | 4.855 | 3.032 | -3.208 | -0.0284 | 0.0735 | -0.0329 |
| H21 | 6.895 | 2.183 | 0.388 | 0.0223 | 0.0089 | 0.0158 |

CC(=O)[C@H](O)C(=O)CCC#N:

Energy above the relaxed shape: 0.1958 hartree

| atom | x (bohr) | y (bohr) | z (bohr) | Fx (hartree/bohr) | Fy (hartree/bohr) | Fz (hartree/bohr) |
| --- | --- | --- | --- | --- | --- | --- |
| C1 | 1.045 | -2.037 | 4.124 | 0.0175 | 0.0616 | -0.1178 |
| C2 | -0.218 | -3.329 | 1.593 | 0.0420 | 0.1127 | 0.1173 |
| O3 | 0.694 | -5.032 | 0.612 | 0.0392 | -0.0952 | -0.0543 |
| C4 | -2.333 | -1.906 | 0.605 | 0.2658 | 0.0257 | -0.3118 |
| O5 | -2.957 | -3.317 | -1.898 | 0.0297 | 0.0068 | 0.0550 |
| C6 | -1.674 | 0.863 | -0.298 | -0.0274 | 0.0303 | 0.0999 |
| O7 | -2.208 | 2.727 | 1.096 | 0.0033 | -0.0565 | -0.0279 |
| C8 | -0.287 | 1.369 | -2.543 | -0.0441 | -0.0632 | -0.1141 |
| C9 | 0.918 | 3.799 | -2.570 | 0.0379 | 0.0677 | 0.0297 |
| C10 | 3.032 | 3.726 | -0.730 | -0.0940 | 0.0132 | -0.0712 |
| N11 | 4.665 | 3.658 | 0.588 | 0.0911 | -0.0064 | 0.0749 |
| H12 | 2.058 | -3.292 | 5.105 | 0.0382 | -0.0488 | 0.0364 |
| H13 | -0.525 | -1.386 | 5.014 | -0.0384 | 0.0281 | 0.0388 |
| H14 | 2.524 | -0.134 | 3.499 | -0.0498 | -0.0599 | 0.0159 |
| H15 | -3.609 | -1.984 | 1.502 | -0.3148 | -0.0080 | 0.2239 |
| H16 | -1.558 | -4.570 | -1.564 | -0.0262 | 0.0046 | -0.0277 |
| H17 | -2.032 | 1.550 | -4.237 | 0.0475 | -0.0142 | 0.0444 |
| H18 | 0.975 | -0.344 | -3.229 | -0.0258 | 0.0371 | 0.0147 |
| H19 | 1.911 | 4.246 | -4.265 | -0.0010 | -0.0025 | -0.0216 |
| H20 | -0.249 | 5.560 | -2.111 | 0.0092 | -0.0331 | -0.0045 |

N#Cc1ccc([C@H](N)CF)cc1:

Energy above the relaxed shape: 0.0113 hartree

| atom | x (bohr) | y (bohr) | z (bohr) | Fx (hartree/bohr) | Fy (hartree/bohr) | Fz (hartree/bohr) |
| --- | --- | --- | --- | --- | --- | --- |
| N1 | 1.123 | 3.967 | -8.816 | 0.0031 | 0.0036 | -0.0155 |
| C2 | 0.886 | 3.096 | -6.837 | -0.0095 | 0.0043 | 0.0170 |
| C3 | 0.524 | 2.180 | -4.310 | 0.0170 | -0.0154 | -0.0169 |
| C4 | -1.299 | 3.116 | -2.705 | -0.0058 | 0.0221 | -0.0139 |
| C5 | -1.535 | 2.255 | -0.289 | 0.0125 | -0.0302 | 0.0169 |
| C6 | 0.039 | 0.240 | 0.550 | -0.0161 | 0.0286 | -0.0233 |
| C7 | -0.397 | -0.760 | 3.145 | 0.0215 | -0.0325 | 0.0060 |
| N8 | 1.954 | -1.735 | 4.222 | -0.0011 | -0.0099 | -0.0005 |
| C9 | -2.117 | -3.012 | 2.989 | -0.0384 | -0.0175 | -0.0122 |
| F10 | -2.637 | -3.991 | 5.412 | 0.0080 | 0.0067 | -0.0102 |
| C11 | 1.827 | -0.728 | -1.173 | 0.0018 | -0.0239 | 0.0615 |
| C12 | 2.103 | 0.216 | -3.535 | 0.0016 | 0.0048 | -0.0079 |
| H13 | -2.451 | 4.657 | -3.361 | -0.0039 | 0.0018 | -0.0012 |
| H14 | -2.968 | 3.027 | 0.932 | -0.0007 | 0.0017 | 0.0034 |
| H15 | -1.264 | 0.598 | 4.350 | -0.0101 | 0.0173 | 0.0065 |
| H16 | 3.152 | -0.340 | 4.596 | 0.0107 | 0.0132 | 0.0020 |
| H17 | 1.670 | -2.667 | 5.874 | -0.0048 | 0.0017 | -0.0039 |
| H18 | -4.018 | -2.563 | 2.144 | 0.0194 | 0.0013 | 0.0084 |
| H19 | -1.320 | -4.558 | 1.829 | 0.0021 | 0.0089 | 0.0088 |
| H20 | 3.055 | -2.216 | -0.334 | -0.0083 | 0.0113 | -0.0155 |
| H21 | 3.575 | -0.565 | -4.687 | 0.0010 | 0.0022 | -0.0094 |

N=C(COC(F)(F)F)CC(=O)O:

Energy above the relaxed shape: 0.3343 hartree

| atom | x (bohr) | y (bohr) | z (bohr) | Fx (hartree/bohr) | Fy (hartree/bohr) | Fz (hartree/bohr) |
| --- | --- | --- | --- | --- | --- | --- |
| N1 | -3.829 | 0.534 | -0.750 | 0.0793 | 0.0385 | 0.0222 |
| C2 | -1.371 | 1.087 | -0.096 | -0.1133 | -0.0297 | -0.0565 |
| C3 | 0.121 | -0.720 | 1.444 | -0.0273 | -0.0463 | -0.0995 |
| O4 | -1.551 | -2.656 | 2.528 | 0.0920 | -0.0343 | 0.0024 |
| C5 | 0.130 | -4.826 | 3.387 | -0.0482 | 0.0651 | 0.0519 |
| F6 | -1.761 | -6.387 | 4.415 | 0.0679 | 0.0234 | -0.0259 |
| F7 | 1.630 | -5.797 | 1.680 | -0.0263 | -0.0004 | 0.0163 |
| F8 | 1.853 | -3.856 | 5.409 | -0.0545 | -0.0342 | -0.0547 |
| C9 | -0.002 | 3.629 | -1.302 | -0.2935 | -0.0534 | 0.1002 |
| C10 | 1.258 | 3.079 | -3.167 | 0.2824 | -0.1258 | -0.2563 |
| O11 | 2.437 | 0.874 | -3.727 | -0.0730 | 0.0887 | 0.0330 |
| O12 | 2.203 | 4.979 | -4.717 | -0.3456 | 0.2290 | 0.3268 |
| H13 | -4.529 | -1.039 | 0.201 | 0.0170 | 0.0106 | -0.0067 |
| H14 | 0.825 | 0.561 | 2.565 | 0.0553 | 0.0445 | 0.0906 |
| H15 | 1.578 | -1.288 | -0.120 | -0.0204 | -0.0060 | 0.0374 |
| H16 | -0.008 | 4.570 | 0.216 | 0.0354 | 0.0940 | 0.1059 |
| H17 | -2.095 | 4.613 | -2.278 | 0.0539 | -0.0248 | 0.0232 |
| H18 | 3.086 | 4.306 | -5.571 | 0.3188 | -0.2390 | -0.3104 |

COC(=O)CC(=C=O)C1CC1:

Energy above the relaxed shape: 0.0925 hartree

| atom | x (bohr) | y (bohr) | z (bohr) | Fx (hartree/bohr) | Fy (hartree/bohr) | Fz (hartree/bohr) |
| --- | --- | --- | --- | --- | --- | --- |
| C1 | -1.649 | 3.227 | 6.081 | 0.0012 | -0.0226 | 0.0696 |
| O2 | -2.193 | 2.929 | 3.490 | -0.0089 | 0.0061 | 0.0033 |
| C3 | -1.466 | 0.669 | 2.462 | 0.0187 | 0.0492 | 0.0233 |
| O4 | -0.251 | -0.749 | 3.695 | 0.0071 | -0.0346 | 0.0053 |
| C5 | -1.999 | 0.694 | -0.254 | -0.0489 | 0.0189 | -0.0160 |
| C6 | -0.947 | -1.391 | -1.632 | 0.0160 | -0.0596 | -0.0424 |
| C7 | -2.418 | -3.322 | -2.699 | 0.2515 | 0.3531 | 0.1743 |
| O8 | -3.435 | -4.841 | -3.363 | -0.2111 | -0.3086 | -0.1432 |
| C9 | 1.923 | -1.428 | -1.842 | 0.0006 | -0.0143 | -0.0618 |
| C10 | 3.172 | -2.645 | -4.336 | -0.0371 | 0.0676 | 0.0491 |
| C11 | 3.253 | 0.195 | -3.907 | -0.0272 | 0.0046 | 0.0054 |
| H12 | -2.581 | 1.575 | 7.381 | 0.0210 | 0.0374 | -0.0361 |
| H13 | 0.456 | 3.197 | 6.648 | -0.0307 | -0.0020 | -0.0201 |
| H14 | -2.429 | 5.049 | 6.869 | 0.0048 | -0.0188 | -0.0214 |
| H15 | -1.628 | 2.578 | -1.083 | 0.0092 | -0.0074 | 0.0081 |
| H16 | -4.054 | 0.645 | -0.433 | -0.0056 | -0.0002 | 0.0036 |
| H17 | 3.035 | -1.817 | -0.215 | 0.0016 | 0.0004 | 0.0140 |
| H18 | 4.679 | -3.786 | -4.040 | 0.0464 | -0.0282 | 0.0070 |
| H19 | 1.807 | -3.280 | -5.570 | -0.0230 | -0.0122 | -0.0298 |
| H20 | 1.879 | 1.362 | -5.060 | 0.0206 | -0.0168 | 0.0134 |
| H21 | 4.958 | 1.242 | -3.349 | -0.0062 | -0.0120 | -0.0055 |